## Computed conformers of CC(C)(OCS(N)(=O)=O)[C@]12SCCC[C@H]1C[C@H](F)S[C@H]2N (gas phase, atoms numbered as in the SMILES, hydrogens last, ±0.4 kJ/mol)

| conformer | shape | energy above the lowest (kJ/mol) |
| --- | --- | --- |
| 1 | C1-C2-O4-C5 -54°; C2-O4-C5-S6 118°; O4-C5-S6-N7 59°; C5-S6-N7-H30 -64°; C1-C2-C10-S11 56° | 0.0 |
| 2 | C1-C2-O4-C5 60°; C2-O4-C5-S6 127°; O4-C5-S6-N7 59°; C5-S6-N7-H30 117°; C1-C2-C10-S11 -157°; C2 on C10 axial; C20 on C10 equatorial; C16 on C15 axial; C2 on C10 equatorial; S11 on C10 axial; C14 on C15 equatorial; F18 on C17 axial; N21 on C20 equatorial | 4.0 |
| 3 | C1-C2-O4-C5 65°; C2-O4-C5-S6 116°; O4-C5-S6-N7 176°; C5-S6-N7-H30 -115°; C1-C2-C10-S11 -68° | 5.2 |
| 4 | C1-C2-O4-C5 59°; C2-O4-C5-S6 108°; O4-C5-S6-N7 30°; C5-S6-N7-H30 -58°; C1-C2-C10-S11 163°; C2 on C10 axial; C20 on C10 equatorial; C16 on C15 axial; C2 on C10 equatorial; S11 on C10 axial; C14 on C15 equatorial; F18 on C17 axial; N21 on C20 equatorial | 11.6 |
| 5 | C1-C2-O4-C5 71°; C2-O4-C5-S6 -148°; O4-C5-S6-N7 63°; C5-S6-N7-H30 -108°; C1-C2-C10-S11 -170° | 12.3 |